Reaction energies (calculated, isolated molecules, 298.15 K, from a machine-learned potential, ±2 kJ/mol)

| reaction | ΔH (kJ/mol) |
| --- | --- |
| CN(C=O)CCCl + O -> CN(C=O)CCO + Cl | 21.1 |
| CN(C=O)CCCl + C -> CCCl + CN(C)C=O | 16.5 |
| CN(C=O)CCCl + O -> CNCCCl + O=CO | 35.1 |
| CN(C=O)CCCl + OO -> CN(CCCl)C(=O)O + O | -342.9 |